Calculated bond lengths and angles (isolated molecules, atoms numbered as in the SMILES, hydrogens last):

FC(F)(F)O[C@@]12CCCO[C@@H]1CC2:

bond: length (Å)
F1-C2: 1.338
C2-F3: 1.324
C2-F4: 1.341
C2-O5: 1.335
O5-C6: 1.446
C6-C7: 1.513
C7-C8: 1.533
C8-C9: 1.535
C9-O10: 1.425
O10-C11: 1.403
C11-C12: 1.536
C12-C13: 1.550
C11-C6: 1.538
C13-C6: 1.538

angle: value (degrees)
F1-C2-F3: 108.3
F1-C2-F4: 106.4
F1-C2-O5: 113.1
F3-C2-F4: 107.2
F3-C2-O5: 108.6
F4-C2-O5: 112.9
C2-O5-C6: 118.4
O5-C6-C7: 113.2
O5-C6-C11: 110.2
O5-C6-C13: 116.4
C7-C6-C11: 108.7
C7-C6-C13: 116.4
C11-C6-C13: 88.9
C6-C7-C8: 110.3

FC(F)(F)O[C@@]12CCCO[C@H]1CC2:

bond: length (Å)
F1-C2: 1.326
C2-F3: 1.343
C2-F4: 1.339
C2-O5: 1.333
O5-C6: 1.454
C6-C7: 1.510
C7-C8: 1.544
C8-C9: 1.536
C9-O10: 1.433
O10-C11: 1.390
C11-C12: 1.529
C12-C13: 1.568
C11-C6: 1.521
C13-C6: 1.549

angle: value (degrees)
F1-C2-F3: 107.1
F1-C2-F4: 108.2
F1-C2-O5: 108.7
F3-C2-F4: 106.2
F3-C2-O5: 112.7
F4-C2-O5: 113.7
C2-O5-C6: 118.4
O5-C6-C7: 111.0
O5-C6-C11: 105.4
O5-C6-C13: 107.0
C7-C6-C11: 109.3
C7-C6-C13: 132.8
C11-C6-C13: 85.9
C6-C7-C8: 105.0

FC(F)(F)O[C@@]12CCCO[C@@H]1CCC2:

bond: length (Å)
F1-C2: 1.340
C2-F3: 1.341
C2-F4: 1.326
C2-O5: 1.332
O5-C6: 1.464
C6-C7: 1.520
C7-C8: 1.527
C8-C9: 1.516
C9-O10: 1.418
O10-C11: 1.416
C11-C12: 1.520
C12-C13: 1.547
C13-C14: 1.539
C11-C6: 1.536
C14-C6: 1.525

angle: value (degrees)
F1-C2-F3: 106.2
F1-C2-F4: 107.9
F1-C2-O5: 113.9
F3-C2-F4: 107.2
F3-C2-O5: 113.0
F4-C2-O5: 108.3
C2-O5-C6: 121.0
O5-C6-C7: 112.5
O5-C6-C11: 101.8
O5-C6-C14: 108.9
C7-C6-C11: 112.5
C7-C6-C14: 117.4
C11-C6-C14: 102.2
C6-C7-C8: 110.5

FC(F)(F)O[C@@]12CCCS[C@@H]1CCCNC2:

bond: length (Å)
F1-C2: 1.342
C2-F3: 1.345
C2-F4: 1.325
C2-O5: 1.330
O5-C6: 1.464
C6-C7: 1.526
C7-C8: 1.523
C8-C9: 1.518
C9-S10: 1.805
S10-C11: 1.818
C11-C12: 1.536
C12-C13: 1.531
C13-C14: 1.526
C14-N15: 1.456
N15-C16: 1.454
C11-C6: 1.541
C16-C6: 1.542

angle: value (degrees)
F1-C2-F3: 105.9
F1-C2-F4: 107.8
F1-C2-O5: 114.3
F3-C2-F4: 107.1
F3-C2-O5: 113.1
F4-C2-O5: 108.2
C2-O5-C6: 123.2
O5-C6-C7: 102.9
O5-C6-C11: 108.9
O5-C6-C16: 110.1
C7-C6-C11: 112.9
C7-C6-C16: 108.8
C11-C6-C16: 112.7
C6-C7-C8: 114.9

FC(F)(F)O[C@@]12CCCS[C@H]1CCCNC2:

bond: length (Å)
F1-C2: 1.341
C2-F3: 1.326
C2-F4: 1.344
C2-O5: 1.330
O5-C6: 1.459
C6-C7: 1.527
C7-C8: 1.527
C8-C9: 1.519
C9-S10: 1.804
S10-C11: 1.809
C11-C12: 1.533
C12-C13: 1.527
C13-C14: 1.521
C14-N15: 1.464
N15-C16: 1.457
C11-C6: 1.533
C16-C6: 1.546

angle: value (degrees)
F1-C2-F3: 107.2
F1-C2-F4: 105.8
F1-C2-O5: 113.6
F3-C2-F4: 107.8
F3-C2-O5: 108.1
F4-C2-O5: 113.9
C2-O5-C6: 122.0
O5-C6-C7: 112.9
O5-C6-C11: 104.5
O5-C6-C16: 108.2
C7-C6-C11: 110.4
C7-C6-C16: 110.5
C11-C6-C16: 110.1
C6-C7-C8: 116.2

FC(F)(F)O[C@@]12CCN[C@@]1(Cc1ncncn1)CC2:

bond: length (Å)
F1-C2: 1.337
C2-F3: 1.328
C2-F4: 1.341
C2-O5: 1.334
O5-C6: 1.477
C6-C7: 1.511
C7-C8: 1.589
C8-N9: 1.507
N9-C10: 1.460
C10-C11: 1.544
C11-C12: 1.498
C12:N13: 1.337
N13:C14: 1.329
C14:N15: 1.331
N15:C16: 1.331
C16:N17: 1.330
C10-C18: 1.559
C18-C19: 1.573
C10-C6: 1.520
N17:C12: 1.336
C19-C6: 1.548

angle: value (degrees)
F1-C2-F3: 108.1
F1-C2-F4: 106.6
F1-C2-O5: 113.7
F3-C2-F4: 106.8
F3-C2-O5: 108.8
F4-C2-O5: 112.5
C2-O5-C6: 118.2
O5-C6-C7: 103.8
O5-C6-C10: 103.5
O5-C6-C19: 106.1
C7-C6-C10: 102.8
C7-C6-C19: 144.9
C10-C6-C19: 87.7
C6-C7-C8: 98.6